Interaction energies (computed, gas phase, molecules kept rigid in the shapes that they have in contact, zero with the same shapes far apart, machine-learned potential, ±0.4 kJ/mol)

**C/C(O)=C/CO and hydrogen chloride, Cl, O···Cl**

{"distance_angstrom": 2.67, "energy_kj_per_mol": -11.7}
{"distance_angstrom": 2.87, "energy_kj_per_mol": -30.0}
{"distance_angstrom": 3.07, "energy_kj_per_mol": -33.9}
{"distance_angstrom": 3.27, "energy_kj_per_mol": -31.7}
{"distance_angstrom": 3.47, "energy_kj_per_mol": -27.4}
{"distance_angstrom": 3.77, "energy_kj_per_mol": -20.7}
{"distance_angstrom": 4.07, "energy_kj_per_mol": -15.1}
{"distance_angstrom": 4.57, "energy_kj_per_mol": -9.1}
{"distance_angstrom": 5.07, "energy_kj_per_mol": -5.7}
{"distance_angstrom": 6.07, "energy_kj_per_mol": -2.5}
{"distance_angstrom": 7.07, "energy_kj_per_mol": -1.3}
{"distance_angstrom": 9.07, "energy_kj_per_mol": -0.5}

**C/C=C/N and toluene, Cc1ccccc1, C···C**

{"distance_angstrom": 3.07, "energy_kj_per_mol": -10.0}
{"distance_angstrom": 3.27, "energy_kj_per_mol": -18.2}
{"distance_angstrom": 3.47, "energy_kj_per_mol": -20.1}
{"distance_angstrom": 3.67, "energy_kj_per_mol": -19.0}
{"distance_angstrom": 3.87, "energy_kj_per_mol": -16.8}
{"distance_angstrom": 4.17, "energy_kj_per_mol": -13.1}
{"distance_angstrom": 4.47, "energy_kj_per_mol": -9.9}
{"distance_angstrom": 4.97, "energy_kj_per_mol": -6.1}
{"distance_angstrom": 5.47, "energy_kj_per_mol": -3.8}
{"distance_angstrom": 6.47, "energy_kj_per_mol": -1.6}
{"distance_angstrom": 7.47, "energy_kj_per_mol": -0.8}
{"distance_angstrom": 9.47, "energy_kj_per_mol": -0.3}